## Computed conformers of S[C@H]1CC[C@@H]1Cl (isolated molecules, atoms numbered as in the SMILES, hydrogens last, machine-learned potential, ±0.004 eV)

conformer: shape | relative energy (eV)
1: H7-S1-C2-C3 178° | 0.000
2: H7-S1-C2-C3 -50° | 0.004
3: H7-S1-C2-C3 84° | 0.043
4: H7-S1-C2-C3 -169° | 0.091
5: H7-S1-C2-C3 -43° | 0.118